Enthalpies of isomers, calculated (gas phase, 298.15 K, from a machine-learned potential, ±1.1 kJ/mol):

**C9H16O4**

isomer: ΔH relative to the lowest isomer listed (kJ/mol)
- COC(=O)C[C@@H](O)[C@H](O)C1CCC1: 0.0
- COC(=O)C[C@@H](O)[C@@H](O)C1CCC1: 4.1

**C13H23F3N2O3**

- ON[C@@H]1CCCC[C@@H](CC[C@@H]2CN[C@H](OC(F)(F)F)C2)O1: 0.0
- ON[C@@H]1CCCC[C@H](CC[C@@H]2CN[C@H](OC(F)(F)F)C2)O1: 14.6
- ON[C@@H]1CCCC[C@@H](CC[C@@H]2CN[C@@H](OC(F)(F)F)C2)O1: 17.4
- ON[C@@H]1CCCC[C@@H](CC[C@H]2CN[C@@H](OC(F)(F)F)C2)O1: 25.8